# Geometry, computed (gas phase, Å, at the energy minimum)

40
C13H22BrNO3
H 0.953 -2.537 -1.416
H -3.358 1.240 1.352
C -1.480 1.193 0.315
H 2.589 -1.299 -0.096
O 2.484 -1.657 0.796
H 0.271 2.008 1.358
H -0.550 0.726 2.255
H -2.665 -0.373 1.274
O 0.426 -0.938 3.570
H 1.451 0.078 1.221
H 2.586 -1.970 4.320
C 1.521 0.574 -2.138
H -0.129 2.248 -3.296
C -1.439 0.806 -2.155
C -0.511 2.032 -2.300
C 0.647 -1.518 -1.643
H -1.743 2.147 -0.150
C -2.808 0.549 0.712
Br -1.969 -2.152 -1.059
H 0.953 1.954 -0.576
H -0.756 -1.228 1.509
H 2.461 1.121 -2.164
H -0.942 2.940 -1.890
C -0.720 0.445 -0.818
C 1.360 -1.003 1.356
H -3.430 0.318 -0.150
C 0.474 1.338 -1.334
H -1.273 2.313 2.124
C -0.700 1.563 1.578
O 1.813 -0.707 -1.601
C 1.376 -1.240 2.868
H 0.227 -1.492 -2.650
C -0.376 -1.046 -0.608
H -1.259 0.071 -2.937
H 3.231 -2.056 2.695
H 1.179 0.434 -3.169
N 2.521 -1.767 3.341
H 0.075 -2.593 0.794
C 0.021 -1.502 0.802
H -2.510 0.979 -2.087

Structure: CC(C)[C@@]12CC[C@@H]1COC[C@@]2(Br)C[C@H](O)C(N)=O